**Heats of reaction, calculated (isolated molecules, 298.15 K, from a machine-learned potential, ±0.6 kcal/mol)**

reaction: type | ΔH (kcal/mol) | Gibbs energy of reaction (kcal/mol) | log10 K
FC1CCCC1Br → FC1C=CCC1 + hydrogen bromide, Br: loss of hydrogen bromide | 16.3 | 5.5 | -4.0
FC1CCCC1Br + ammonia, N → NC1CCCC1F + hydrogen bromide, Br: exchange of bromine for amino | 4.8 | 5.1 | -3.8
FC1CCCC1Br + hydrogen chloride, Cl → FC1CCCC1Cl + hydrogen bromide, Br: exchange of bromine for chlorine | 2.0 | 1.9 | -1.4
FC1CCCC1Br → FC1=CCCC1 + hydrogen bromide, Br: loss of hydrogen bromide | 17.6 | 6.8 | -5.0
FC1CCCC1Br + chlorine, ClCl → FC1CCC(Cl)C1Br + hydrogen chloride, Cl: chlorination of a saturated carbon | -27.9 | -27.3 | 20.0
FC1CCCC1Br + chlorine, ClCl → FC1CC(Cl)CC1Br + hydrogen chloride, Cl: chlorination of a saturated carbon | -28.2 | -27.6 | 20.2
CC(=O)OC=CCC(N)=O + hydrogen chloride, Cl → CC(=O)OCC(Cl)CC(N)=O: addition of hydrogen chloride to the C=C bond | -15.5 | -4.1 | 3.0
CC(=O)OC=CCC(N)=O + water, O → acetic acid, CC(=O)O + NC(=O)CC=CO: hydrolysis of the C(=O)-O bond | -3.4 | -4.6 | 3.4
CC(=O)OC=CCC(N)=O + water, O → CC(=O)OC=CCC(=O)O + ammonia, N: hydrolysis of the C(=O)-N bond | 1.3 | 0.8 | -0.6
CC(=O)OC=CCC(N)=O + bromine, BrBr → CC(=O)OC(Br)C(Br)CC(N)=O: addition of bromine to the C=C bond | -27.2 | -15.9 | 11.7
CC(=O)OC=CCC(N)=O + methane, C → ethane, CC + NC(=O)CC=COC=O: exchange of groups with methane | 10.9 | 10.2 | -7.5
CC(=O)OC=CCC(N)=O + hydrogen bromide, Br → CC(=O)OCC(Br)CC(N)=O: addition of hydrogen bromide to the C=C bond | -16.3 | -6.0 | 4.4
CC(=O)OC=CCC(N)=O + water, O → CC(=O)OC(O)CCC(N)=O: addition of water to the C=C bond | -19.0 | -7.7 | 5.6
CC(=O)OC=CCC(N)=O + water, O → CC(=O)OCC(O)CC(N)=O: addition of water to the C=C bond | -14.6 | -2.3 | 1.7